Reaction enthalpies from bond strengths, computed (isolated molecules, 298.15 K, bond dissociation enthalpies in kcal/mol, ±0.6 kcal/mol):

C=CC1CCC(C(=O)O)C1 + F → O=C(O)F + C=CC1CCCC1: ΔH 8.0 kcal/mol
  broken: C-C in C=CC1CCC(C(=O)O)C1 89.5, F-H in F 136.3
  formed: C-F in O=C(O)F 121.6, C-H in C=CC1CCCC1 96.2

O=C(Cc1ccc([N+](=O)[O-])cc1)OO + CCl → C + O=C(Cc1ccc([N+](=O)[O-])cc1Cl)OO: ΔH -4.1 kcal/mol
  broken: H-C in O=C(Cc1ccc([N+](=O)[O-])cc1)OO 113.8, C-Cl in CCl 83.6
  formed: H-C in C 104.7, C-Cl in O=C(Cc1ccc([N+](=O)[O-])cc1Cl)OO 96.8